Isomers of C5H6ClNO2 (calculated, gas phase, 298.15 K, machine-learned potential, ±0.19 kcal/mol):

| isomer | relative enthalpy (kcal/mol) |
| --- | --- |
| N#C[C@](O)(CCl)[C@H]1CO1 | 0.0 |
| N#C[C@](O)(CCl)[C@@H]1CO1 | 0.1 |